Binding of pairs of molecules (computed, gas phase, best geometry found, against the relaxed molecules far apart, ±0.1 kcal/mol)

pair                                            binding energy (kcal/mol)  closest contact
hydroxylamine (NO) with cyclopentane (C1CCCC1)  2.2                        H···H 2.32 Å
C#CC/C=C/C with ethylene oxide (C1CO1)          4.2                        H···O 2.47 Å